Torsional profiles of [C-]#[N+]CC(=C)C, calculated (isolated molecules, the rest relaxed at each angle, atoms numbered as in the SMILES, hydrogens last, ±0.4 kJ/mol):

N2-C3-C4-C5 angle (degrees)  energy (kJ/mol)
-150                         5
-120                         2
-90                          8
-60                          14
-30                          6
0                            0
30                           6
60                           14
90                           8
120                          2
150                          5
180                          11